**Computed bonds broken and formed (isolated molecules, 298.15 K, bond dissociation enthalpies in kcal/mol, ±0.5 kcal/mol)**

COC(CC1CO1)OC + [H][H] → COC(O)CC1CO1 + C: ΔH -25.4 kcal/mol
  broken: O-C in COC(CC1CO1)OC 82.3, H-H in [H][H] 104.1
  formed: O-H in COC(O)CC1CO1 107.1, C-H in C 104.7

Cc1ncccc1C#N + CCl → CC + N#Cc1cccnc1Cl: ΔH 3.9 kcal/mol
  broken: C-C in Cc1ncccc1C#N 102.4, C-Cl in CCl 83.6
  formed: C-C in CC 90.0, C-Cl in N#Cc1cccnc1Cl 92.1